## Reaction energies, computed (gas phase, 298.15 K, from a machine-learned potential, ±3 kJ/mol)

| reaction | reaction enthalpy (kJ/mol) |
| --- | --- |
| CC#CC=CC=CN + water, O = CC#CC(O)CC=CN | -4 |
| CC#CC=CC=COc1ccccc1 + nitric acid, O[N+](=O)[O-] = CC#CC=CC=COc1cccc([N+](=O)[O-])c1 + water, O | -125 |